## Enthalpies of isomers (computed, isolated molecules, 298.15 K)

### C15H29N3O (±0.013 eV)

isomer: relative enthalpy (eV)
OC[C@]12CCCC[C@@]1(NC[C@@H]1CCNC1)CCCN2: 0.000
OC[C@]12CCCC[C@]1(NC[C@H]1CCNC1)CCCN2: 0.041
OC[C@]12CCCC[C@]1(NC[C@@H]1CCNC1)CCCN2: 0.043
OC[C@]12CCCC[C@@]1(NC[C@H]1CCNC1)CCCN2: 0.146

### C7H7F3O4 (±0.03 eV)

O=C(O)C[C@H]1COC(=O)[C@@H]1C(F)(F)F: 0.000
CC(=O)O[C@H]1C[C@H](C(F)(F)F)OC1=O: 0.387
COC(=O)[C@H]1C[C@H](C(F)(F)F)OC1=O: 0.457
O=C(O)CCOC(=O)/C=C/C(F)(F)F: 0.643
CC(=O)OC(=O)/C=C/[C@H](O)C(F)(F)F: 1.079
COC(=O)/C=C/C(=O)OCC(F)(F)F: 1.120
C=CCC(=O)OC(=O)COC(F)(F)F: 1.384
COC(=O)/C=C/C(=O)COC(F)(F)F: 1.620
O=C(C[C@H]1CO1)OC(=O)CC(F)(F)F: 1.774
C=CO[C@H](/C=C\OC(F)(F)F)C(=O)O: 2.175
O=C(COC(F)(F)F)C(=O)C[C@H]1CO1: 2.783
O=C(/C=C/[C@H](O)OC(F)(F)F)[C@H]1CO1: 2.901

### C9H10BrFO2 (±0.02 eV)

O[C@@H](Br)[C@H](O)Cc1ccc(F)cc1: 0.000
CO[C@](O)(Br)Cc1ccc(F)cc1: 0.266
CO[C@](O)(CBr)c1ccc(F)cc1: 0.295

### C8H15NO3 (±0.01 eV)

COC(=O)[C@H]1CCC[C@@H](CN)O1: 0.000
COC(=O)[C@H]1CCC[C@H](CN)O1: 0.138

### C8H9F2N5OS2 (±0.012 eV)

CO[C@H](C(F)F)[C@](S)(c1nnsn1)n1ccnc1: 0.000
CO[C@H](C(F)F)[C@@](S)(c1nnsn1)n1ccnc1: 0.054

### C15H29FO2SSi (±0.013 eV)

C[Si](C)(C)[C@H]1CCC[C@@H]1SC[C@H]1COC[C@H](O)C[C@H]1F: 0.000
C[Si](C)(C)[C@H]1CCC[C@H]1SC[C@@H]1COC[C@@H](O)C[C@H]1F: 0.079
C[Si](C)(C)[C@H]1CCC[C@H]1SC[C@H]1COC[C@H](O)C[C@H]1F: 0.082
C[Si](C)(C)[C@H]1CCC[C@H]1SC[C@@H]1COC[C@@H](O)C[C@@H]1F: 0.132

### C12H13NO2 (±0.011 eV)

CC(=O)[C@H](C=O)/C=C/c1ccc(N)cc1: 0.000
CC(=O)[C@H](C=O)/C=C\c1ccc(N)cc1: 0.028

### C10H10ClFO (±0.01 eV)

O/C(=C\c1ccc(F)cc1)CCCl: 0.000
O/C(=C/c1ccc(F)cc1)CCCl: 0.099